**Conformers (calculated, gas phase, atoms numbered as in the SMILES, hydrogens last, ±0.4 kJ/mol)**

CC(=O)/C=N/CCc1ccccc1

conformer	shape	relative energy (kJ/mol)
1	C1-C2-C4-N5 -3°; C4-N5-C6-C7 -112°; N5-C6-C7-C8 64°; C6-C7-C8-C9 -94°	0.0
2	C1-C2-C4-N5 -1°; C4-N5-C6-C7 -109°; N5-C6-C7-C8 65°; C6-C7-C8-C9 -96°	0.0
3	C1-C2-C4-N5 -5°; C4-N5-C6-C7 -115°; N5-C6-C7-C8 64°; C6-C7-C8-C9 81°	0.0
4	C1-C2-C4-N5 0°; C4-N5-C6-C7 118°; N5-C6-C7-C8 177°; C6-C7-C8-C9 90°	3.3
5	C1-C2-C4-N5 0°; C4-N5-C6-C7 125°; N5-C6-C7-C8 65°; C6-C7-C8-C9 -89°	6.2

CC(=O)/C=N/CCl

conformer	shape	relative energy (kJ/mol)
1	C1-C2-C4-N5 0°; C4-N5-C6-Cl7 116°	0.0
2	C1-C2-C4-N5 0°; C4-N5-C6-Cl7 -180°	6.7

CC(=O)/C=N\CCl

conformer	shape	relative energy (kJ/mol)
1	C1-C2-C4-N5 178°; C4-N5-C6-Cl7 -179°	0.0
2	C1-C2-C4-N5 127°; C4-N5-C6-Cl7 -58°	3.8

CC(=O)/C=N/CF

conformer	shape	relative energy (kJ/mol)
1	C1-C2-C4-N5 0°; C4-N5-C6-F7 0°	0.0
2	C1-C2-C4-N5 -3°; C4-N5-C6-F7 -1°	0.2
3	C1-C2-C4-N5 2°; C4-N5-C6-F7 147°	13.6

CC(=O)/C=N\CF

conformer	shape	relative energy (kJ/mol)
1	C1-C2-C4-N5 179°; C4-N5-C6-F7 -180°	0.0
2	C1-C2-C4-N5 -91°; C4-N5-C6-F7 7°	6.0

CC(=O)/C=N/COC(C)=O

conformer	shape	relative energy (kJ/mol)
1	C1-C2-C4-N5 2°; C4-N5-C6-O7 2°; N5-C6-O7-C8 -178°; C6-O7-C8-C9 -179°	0.0
2	C1-C2-C4-N5 -4°; C4-N5-C6-O7 -134°; N5-C6-O7-C8 77°; C6-O7-C8-C9 -177°	3.7
3	C1-C2-C4-N5 1°; C4-N5-C6-O7 137°; N5-C6-O7-C8 172°; C6-O7-C8-C9 -180°	8.5